**Tautomers (calculated, gas phase, 298.15 K, machine-learned potential, ±0.03 eV)**

tautomer A: tautomer B | ΔH (A to B) (eV) | ΔG (A to B) (eV)
O=[N+]([O-])Cc1cccc(O[N+](=O)[O-])c1: O=[N+]([O-])Oc1cccc(C=[N+]([O-])O)c1 | 0.291 | 0.300
CCCC(CC(=O)OC)C(=O)OC: CCCC(CC(=O)OC)=C(O)OC | 0.999 | 1.032
CCCC(CC(=O)OC)C(=O)OC: CCCC(C=C(O)OC)=C(O)OC | 2.103 | 2.124
CCCC(CC(=O)OC)C(=O)OC: CCCC(C=C(O)OC)C(=O)OC | 1.060 | 1.085
O=Cc1cc(Cc2ccccc2)oc1C(=O)O: O=Cc1cc(=Cc2ccccc2)oc1=C(O)O | 1.066 | 1.074
O=Cc1cc(Cc2ccccc2)oc1C(=O)O: O=CC1=CC(=Cc2ccccc2)OC1C(=O)O | 0.541 | 0.545
CC(C)CNC(=O)OCC(C)C: CC(C)CN=C(O)OCC(C)C | 0.913 | 0.914
CC(=O)c1nc(C(C)C)cs1: C=C(O)c1nc(C(C)C)cs1 | 0.410 | 0.456
COC(=O)N1CC([N+](=O)[O-])CC1=O: COC(=O)N1CC(=[N+]([O-])O)C=C1O | 0.760 | 0.766
COC(=O)N1CC([N+](=O)[O-])CC1=O: COC(=O)N1CC([N+](=O)[O-])C=C1O | 0.499 | 0.514
COC(=O)N1CC([N+](=O)[O-])CC1=O: COC(=O)N1CC(=[N+]([O-])O)CC1=O | 0.446 | 0.429
CSc1cc(-c2ccc(Cl)cc2)n[nH]1: CSc1cc(-c2ccc(Cl)cc2)[nH]n1 | 0.023 | 0.030
CC(C)(CC(F)F)C(N)C(F)(F)c1nc[nH]c1C=NO: CC(C)(CC(F)F)C(N)C(F)(F)c1[nH]cnc1CN=O | 0.875 | 0.841
CC(C)(CC(F)F)C(N)C(F)(F)c1nc[nH]c1C=NO: CC(C)(CC(F)F)C(N)C(F)(F)c1nc[nH]c1CN=O | 0.923 | 0.880
CC(C)(CC(F)F)C(N)C(F)(F)c1nc[nH]c1C=NO: CC(C)(CC(F)F)C(N)C(F)(F)c1[nH]cnc1C=NO | 0.142 | 0.130
CC(C)(CC(F)F)C(N)C(F)(F)c1nc[nH]c1C=NO: CC(C)(CC(F)F)C(N)C(F)(F)C1=NC=NC1=CNO | 0.545 | 0.566
CN(C)c1cccc(S(=O)(=O)NCC=O)c1: CN(C)c1cccc(S(=O)(=O)NC=CO)c1 | 0.301 | 0.278
CS(=O)(=O)C1CCC(=O)C(Cc2ccccc2)C1: CS(=O)(=O)C1CCC(O)=C(Cc2ccccc2)C1 | 0.360 | 0.355
CS(=O)(=O)C1CCC(=O)C(Cc2ccccc2)C1: CS(=O)(=O)C1CC=C(O)C(Cc2ccccc2)C1 | 0.365 | 0.392
O=[N+]([O-])c1ncccc1S: O=[N+]([O-])C1=NC=CCC1=S | 1.318 | 1.293